Calculated bond dissociation enthalpies (gas phase, 298.15 K, ±0.5 kcal/mol)

**C#CCC(=C)COC=C**

bond: radicals formed, bond dissociation enthalpy (kcal/mol)
- C-C: [C]#C + [CH2]C(=C)COC=C, 112.2
- C-C: C#C[CH2] + C=[C]COC=C, 89.4
- C-C: C#CC[C]=C + [CH2]OC=C, 98.6
- C-O: C#CCC([CH2])=C + C=C[O], 52.6
- C-O: C#CCC(=C)C[O] + [CH]=C (vinyl radical), 101.1
- C-H: [C]#CCC(=C)COC=C + [H] (hydrogen atom), 133.4
- C-H: C#C[CH]C(=C)COC=C + [H] (hydrogen atom), 80.6
- C-H: [CH]=C(CC#C)COC=C + [H] (hydrogen atom), 112.7
- C-H: C#CCC(=C)[CH]OC=C + [H] (hydrogen atom), 85.0
- C-H: C#CCC(=C)CO[C]=C + [H] (hydrogen atom), 109.9
- C-H: [CH]=COCC(=C)CC#C + [H] (hydrogen atom), 113.1

**C#CCC(=C)COC=CN(C)C**

- C-C: [C]#C + [CH2]C(=C)COC=CN(C)C, 112.3
- C-C: C#C[CH2] + C=[C]COC=CN(C)C, 90.2
- C-C: C#CC[C]=C + [CH2]OC=CN(C)C, 97.5
- C-O: C#CCC([CH2])=C + CN(C)C=C[O], 35.3
- C-O: C#CCC(=C)C[O] + [CH]=CN(C)C, 96.7
- C-N: [CH]=COCC(=C)CC#C + C[N]C, 91.8
- C-N: C#CCC(=C)COC=C[N]C + [CH3] (methyl radical), 62.9
- C-H: [C]#CCC(=C)COC=CN(C)C + [H] (hydrogen atom), 133.3
- C-H: C#C[CH]C(=C)COC=CN(C)C + [H] (hydrogen atom), 80.3
- C-H: [CH]=C(CC#C)COC=CN(C)C + [H] (hydrogen atom), 113.2
- C-H: C#CCC(=C)[CH]OC=CN(C)C + [H] (hydrogen atom), 83.5
- C-H: C#CCC(=C)CO[C]=CN(C)C + [H] (hydrogen atom), 108.9
- C-H: C#CCC(=C)COC=[C]N(C)C + [H] (hydrogen atom), 103.4
- C-H: C#CCC(=C)COC=CN([CH2])C + [H] (hydrogen atom), 91.2

**C#CCC=COCC(=C)C**

- C-C: [C]#C + [CH2]C=COCC(=C)C, 108.3
- C-C: C#C[CH2] + [CH]=COCC(=C)C, 90.7
- C-O: [CH]=CCC#C + C=C(C)C[O], 100.6
- C-O: C#CCC=C[O] + [CH2]C(=C)C, 49.3
- C-C: C#CCC=CO[CH2] + C=[C]C, 96.7
- C-C: C#CCC=COC[C]=C + [CH3] (methyl radical), 100.9
- C-H: [C]#CCC=COCC(=C)C + [H] (hydrogen atom), 133.2
- C-H: C#C[CH]C=COCC(=C)C + [H] (hydrogen atom), 77.9
- C-H: C#CC[C]=COCC(=C)C + [H] (hydrogen atom), 111.0
- C-H: C#CCC=[C]OCC(=C)C + [H] (hydrogen atom), 108.8
- C-H: C#CCC=CO[CH]C(=C)C + [H] (hydrogen atom), 84.1
- C-H: [CH]=C(C)COC=CCC#C + [H] (hydrogen atom), 112.1
- C-H: C#CCC=COCC([CH2])=C + [H] (hydrogen atom), 89.3

**C#CCC=COCC(=C)CC(C)=O**

- C-C: [C]#C + [CH2]C=COCC(=C)CC(C)=O, 108.1
- C-C: C#C[CH2] + [CH]=COCC(=C)CC(C)=O, 90.1
- C-O: [CH]=CCC#C + C=C(C[O])CC(C)=O, 100.0
- C-O: C#CCC=C[O] + [CH2]C(=C)CC(C)=O, 49.7
- C-C: C#CCC=CO[CH2] + C=[C]CC(C)=O, 98.1
- C-C: C#CCC=COC[C]=C + [CH2]C(C)=O, 94.9
- C-C: C#CCC=COCC([CH2])=C + C[C]=O (acetyl radical), 71.1
- C-C: C#CCC=COCC(=C)C[C]=O + [CH3] (methyl radical), 84.5
- C-H: [C]#CCC=COCC(=C)CC(C)=O + [H] (hydrogen atom), 133.3
- C-H: C#C[CH]C=COCC(=C)CC(C)=O + [H] (hydrogen atom), 78.0
- C-H: C#CC[C]=COCC(=C)CC(C)=O + [H] (hydrogen atom), 111.2
- C-H: C#CCC=[C]OCC(=C)CC(C)=O + [H] (hydrogen atom), 109.5
- C-H: C#CCC=CO[CH]C(=C)CC(C)=O + [H] (hydrogen atom), 84.0
- C-H: [CH]=C(COC=CCC#C)CC(C)=O + [H] (hydrogen atom), 112.4
- C-H: C#CCC=COCC(=C)[CH]C(C)=O + [H] (hydrogen atom), 83.3
- C-H: C#CCC=COCC(=C)CC([CH2])=O + [H] (hydrogen atom), 96.5

**C=C(Br)COC=COC(C)=O**

- C-Br: C=[C]COC=COC(C)=O + [Br] (bromine atom), 80.8
- C-C: C=[C]Br + [CH2]OC=COC(C)=O, 97.3
- C-O: [CH2]C(=C)Br + CC(=O)OC=C[O], 45.0
- C-O: C=C(Br)C[O] + [CH]=COC(C)=O, 99.0
- C-O: [CH]=COCC(=C)Br + CC([O])=O, 97.7
- C-O: C=C(Br)COC=C[O] + C[C]=O (acetyl radical), 67.7
- C-C: C=C(Br)COC=CO[C]=O + [CH3] (methyl radical), 95.8
- C-H: [CH]=C(Br)COC=COC(C)=O + [H] (hydrogen atom), 111.2
- C-H: C=C(Br)[CH]OC=COC(C)=O + [H] (hydrogen atom), 84.1
- C-H: C=C(Br)CO[C]=COC(C)=O + [H] (hydrogen atom), 110.4
- C-H: C=C(Br)COC=[C]OC(C)=O + [H] (hydrogen atom), 113.7
- C-H: [CH2]C(=O)OC=COCC(=C)Br + [H] (hydrogen atom), 98.1

**C=C(Br)COC=Cc1ccc(C#N)cc1**

- C-Br: C=[C]COC=Cc1ccc(C#N)cc1 + [Br] (bromine atom), 79.7
- C-C: C=[C]Br + [CH2]OC=Cc1ccc(C#N)cc1, 97.8
- C-O: [CH2]C(=C)Br + N#Cc1ccc(C=C[O])cc1, 44.6
- C-O: C=C(Br)C[O] + [CH]=Cc1ccc(C#N)cc1, 100.7
- C-C: [CH]=COCC(=C)Br + N#Cc1cc[c]cc1, 118.7
- C-C: C=C(Br)COC=Cc1cc[c]cc1 + [C]#N, 134.7
- C-H: [CH]=C(Br)COC=Cc1ccc(C#N)cc1 + [H] (hydrogen atom), 111.3
- C-H: C=C(Br)[CH]OC=Cc1ccc(C#N)cc1 + [H] (hydrogen atom), 85.1
- C-H: C=C(Br)CO[C]=Cc1ccc(C#N)cc1 + [H] (hydrogen atom), 109.5
- C-H: C=C(Br)COC=[C]c1ccc(C#N)cc1 + [H] (hydrogen atom), 104.5
- C-H: C=C(Br)COC=Cc1[c]cc(C#N)cc1 + [H] (hydrogen atom), 113.0
- C-H: C=C(Br)COC=Cc1c[c]c(C#N)cc1 + [H] (hydrogen atom), 114.2

**C=C(Br)COC=Cc1ccco1**

- C-Br: C=[C]COC=Cc1ccco1 + [Br] (bromine atom), 80.9
- C-C: C=[C]Br + [CH2]OC=Cc1ccco1, 97.8
- C-O: [CH2]C(=C)Br + [O]C=Cc1ccco1, 40.0
- C-O: C=C(Br)C[O] + [CH]=Cc1ccco1, 101.9
- C-C: [CH]=COCC(=C)Br + [c]1ccco1, 127.8
- C-H: [CH]=C(Br)COC=Cc1ccco1 + [H] (hydrogen atom), 111.8
- C-H: C=C(Br)[CH]OC=Cc1ccco1 + [H] (hydrogen atom), 85.5
- C-H: C=C(Br)CO[C]=Cc1ccco1 + [H] (hydrogen atom), 110.3
- C-H: C=C(Br)COC=[C]c1ccco1 + [H] (hydrogen atom), 104.1
- C-H: C=C(Br)COC=Cc1[c]cco1 + [H] (hydrogen atom), 120.4
- C-H: C=C(Br)COC=Cc1c[c]co1 + [H] (hydrogen atom), 119.7
- C-H: C=C(Br)COC=Cc1cc[c]o1 + [H] (hydrogen atom), 119.8

**C=C(C#CC)COC=CCC**

- C-C: C=[C]COC=CCC + [C]#CC, 136.7
- C-C: [C]#CC(=C)COC=CCC + [CH3] (methyl radical), 123.4
- C-C: C=[C]C#CC + [CH2]OC=CCC, 88.9
- C-O: [CH2]C(=C)C#CC + CCC=C[O], 48.8
- C-O: C=C(C#CC)C[O] + [CH]=CCC, 99.9
- C-C: [CH]=COCC(=C)C#CC + [CH2]C (ethyl radical), 100.9
- C-C: [CH2]C=COCC(=C)C#CC + [CH3] (methyl radical), 73.5
- C-H: [CH]=C(C#CC)COC=CCC + [H] (hydrogen atom), 113.6
- C-H: [CH2]C#CC(=C)COC=CCC + [H] (hydrogen atom), 88.1
- C-H: C=C(C#CC)[CH]OC=CCC + [H] (hydrogen atom), 84.2
- C-H: C=C(C#CC)CO[C]=CCC + [H] (hydrogen atom), 108.6
- C-H: C=C(C#CC)COC=[C]CC + [H] (hydrogen atom), 109.7
- C-H: C=C(C#CC)COC=C[CH]C + [H] (hydrogen atom), 84.7
- C-H: [CH2]CC=COCC(=C)C#CC + [H] (hydrogen atom), 101.5